Calculated positions (pm), a molecule relaxed and distorted. Atoms in the order of the SMILES, hydrogens last

N#C[C@@H](CBr)[C@@H]1CO1

257 zJ higher:
Positions:
N1 -145.6 -231.3 -28.3
C2 -86.1 -134.1 -47.3
C3 -11.8 -10.0 -71.8
C4 -113.1 103.3 -88.0
Br5 -25.4 266.4 -145.1
C6 85.7 19.5 40.2
C7 121.8 -78.0 142.7
O8 10.9 29.6 208.8
H9 43.9 -22.2 -164.9
H10 -187.0 80.1 -163.8
H11 -161.5 124.8 6.7
H12 155.3 99.2 17.1
H13 78.6 -177.1 139.6
H14 217.0 -67.9 193.0

Relaxed:
Positions:
N1 -145.6 -231.3 -28.3
C2 -86.1 -134.1 -47.3
C3 -11.8 -10.0 -71.8
C4 -113.1 103.3 -88.0
Br5 -25.4 266.4 -145.1
C6 85.7 19.5 40.2
C7 121.8 -78.0 142.7
O8 28.1 27.2 169.8
H9 43.9 -22.2 -164.9
H10 -187.0 80.1 -163.8
H11 -161.5 124.8 6.7
H12 155.3 99.2 17.1
H13 78.6 -177.1 139.6
H14 217.0 -67.9 193.0